# Computed isomers (isolated molecules, 298.15 K)

## C11H13F2N (±3 kJ/mol)

isomer: ΔH relative to the lowest isomer listed (kJ/mol)
Cc1ccc2c(c1)CN(C(F)F)CC2: 0.0
CCc1cccc2c1CCN2C(F)F: 2.9
FC(F)[C@H]1CC[C@@H](c2ccncc2)C1: 18.2
Nc1ccc([C@H]2CC[C@@H]2C(F)F)cc1: 66.5
C/N=C(/Cc1ccccc1)CC(F)F: 66.7
FC(F)c1cccc(NCC2CC2)c1: 118.6

## C9H9F3N4O3S (±1.3 kJ/mol)

O=C([C@H]1CN[C@H]2SCO[C@H]21)n1cnc(OC(F)(F)F)n1: 0.0
O=C([C@H]1CN[C@@H]2SCO[C@@H]21)n1cnc(OC(F)(F)F)n1: 3.0
O=C([C@H]1CN[C@H]2SCO[C@@H]21)n1cnc(OC(F)(F)F)n1: 64.6
O=C([C@H]1CN[C@@H]2SCO[C@H]21)n1cnc(OC(F)(F)F)n1: 66.1

## C8H11BF3N5O5 (±1.3 kJ/mol)

O=C(Nc1nnc[nH]1)[C@H](NOC(F)(F)F)[C@@H]1C[C@]1(O)B(O)O: 0.0
O=C(Nc1nnc[nH]1)[C@H](NOC(F)(F)F)[C@H]1C[C@]1(O)B(O)O: 2.5
O=C(Nc1nnc[nH]1)[C@H](NOC(F)(F)F)[C@H]1C[C@@]1(O)B(O)O: 16.2
O=C(Nc1nnc[nH]1)[C@H](NOC(F)(F)F)[C@@H]1C[C@@]1(O)B(O)O: 23.6

## C7H16Si (±0.8 kJ/mol)

C/C=C(\C)[Si](C)(C)C: 0.0
C/C=C(/C)[Si](C)(C)C: 4.5

## C12H14N2O3 (±1.1 kJ/mol)

O=C(N[C@H]1CCC[C@H]1[N+](=O)[O-])c1ccccc1: 0.0
O=C(N[C@H]1CCC[C@@H]1[N+](=O)[O-])c1ccccc1: 0.9

## C8H16N2O2 (±0.9 kJ/mol)

C[C@H]1NCCCCC[C@@H]1[N+](=O)[O-]: 0.0
C[C@H]1NCCCCC[C@H]1[N+](=O)[O-]: 13.0

## C9H15NO (±0.9 kJ/mol)

C=CC/C=C\O[C@H](C=C)CN: 0.0
C=CC/C=C/O[C@H](C=C)CN: 4.5

## C21H23NO (±1.4 kJ/mol)

O=Cc1cc(/N=C/[C@H]2CC[C@H]3CCCC[C@@H]32)cc2ccccc12: 0.0
O=Cc1cc(/N=C/[C@H]2CC[C@@H]3CCCC[C@@H]32)cc2ccccc12: 2.4
O=Cc1cc(/N=C/[C@H]2CC[C@H]3CCCC[C@H]32)cc2ccccc12: 4.5
O=Cc1cc(/N=C\[C@H]2CC[C@H]3CCCC[C@H]32)cc2ccccc12: 13.6